Enthalpies of isomers, computed (isolated molecules, 298.15 K):

**C9H14N4O2 (±0.7 kcal/mol)**

isomer,enthalpy above the lowest of these (kcal/mol)
CC(C)(C)C#CCN(CO)c1nnno1,101.1
CCC(=O)c1cnnn1/C=N\OC(C)C,83.1
CN/C(=C/CN)Oc1ccnc(NO)c1,74.0
NC[C@H](C/C=N\O)c1nc2c([nH]1)CCO2,70.4
CN(O)[C@]1(C)CCCc2nn(C=O)nc21,68.9
O=C(Nc1nnon1)C1CCCCCC1,67.1
CO[C@]1(NO)CCCNc2nccnc21,63.9
CN(C)c1nc(N)cc(CO)c1/C=N/O,52.6
O=C(Oc1nnn[nH]1)C1CCCCCC1,43.6
CC(=O)N[C@H]1CCc2nn[nH]c2CCO1,29.0
CNc1nc(C(=O)OC)cnc1N(C)C,22.5
N#C[C@]1(C(N)=O)CCC[C@@H](C(N)=O)CN1,0.0

**C9H12FNOS (±0.6 kcal/mol)**

isomer,enthalpy above the lowest of these (kcal/mol)
C[S@](=O)[C@H](F)Cc1ccc(N)cc1,13.0
CC(=O)[C@H]1CCC[C@](F)(SC#N)C1,0.0

**C14H13FO2 (±0.3 kcal/mol)**

isomer,enthalpy above the lowest of these (kcal/mol)
O=C(O)C[C@@H]1C=C[C@H](c2ccc(F)cc2)C=C1,0.1
O=C(O)C[C@@H]1C=C[C@@H](c2ccc(F)cc2)C=C1,0.0

**C8H9BrO (±0.2 kcal/mol)**

isomer,enthalpy above the lowest of these (kcal/mol)
Br[C@@H]1C=C[C@@H]([C@H]2CO2)C=C1,0.0
Br[C@@H]1C=C[C@H]([C@H]2CO2)C=C1,0.0